Conformers, calculated (isolated molecules, atoms numbered as in the SMILES, hydrogens last, ±0.1 kcal/mol)

C=C/C=C(\C(=O)F)[N+](=O)[O-]

conformer: shape | ΔE (kcal/mol)
1: C1-C2-C3-C4 180°; C3-C4-C5-O6 -34°; C3-C4-N8-O9 -25° | 0.00
2: C1-C2-C3-C4 179°; C3-C4-C5-O6 -147°; C3-C4-N8-O9 29° | 1.42
3: C1-C2-C3-C4 -40°; C3-C4-C5-O6 -68°; C3-C4-N8-O9 -6° | 4.51

Cc1ccc(C2=CCC[C@@H]2C(F)(F)F)cc1

1: C4-C5-C6-C7 25°; C9-C10-C11-F12 -177° | 0.00
2: C4-C5-C6-C7 -136°; C9-C10-C11-F12 173° | 1.09

O=S(=O)(O)O/C=C\CC1CC1

1: O1-S2-O4-H12 29°; O1-S2-O5-C6 174°; S2-O5-C6-C7 154°; C6-C7-C8-C9 120°; C7-C8-C9-C10 81° | 0.00
2: O1-S2-O4-H12 30°; O1-S2-O5-C6 174°; S2-O5-C6-C7 159°; C6-C7-C8-C9 106°; C7-C8-C9-C10 -152° | 0.02
3: O1-S2-O4-H12 28°; O1-S2-O5-C6 174°; S2-O5-C6-C7 157°; C6-C7-C8-C9 -131°; C7-C8-C9-C10 -82° | 0.03
4: O1-S2-O4-H12 21°; O1-S2-O5-C6 -40°; S2-O5-C6-C7 -131°; C6-C7-C8-C9 121°; C7-C8-C9-C10 -84° | 0.04
5: O1-S2-O4-H12 -164°; O1-S2-O5-C6 -39°; S2-O5-C6-C7 -164°; C6-C7-C8-C9 -99°; C7-C8-C9-C10 -30° | 0.80

NN(c1ccccc1C[C@@H]1CS[C@@H](Cl)C1)C(F)(F)F

1: H20-N1-N2-C3 82°; N1-N2-C3-C4 57°; C7-C8-C9-C10 -112°; C8-C9-C10-C11 177°; N1-N2-C16-F17 -61° | 0.00
2: H20-N1-N2-C3 156°; N1-N2-C3-C4 101°; C7-C8-C9-C10 104°; C8-C9-C10-C11 -60°; N1-N2-C16-F17 59° | 0.93
3: H20-N1-N2-C3 152°; N1-N2-C3-C4 47°; C7-C8-C9-C10 -77°; C8-C9-C10-C11 -62°; N1-N2-C16-F17 -60° | 1.00
4: H20-N1-N2-C3 85°; N1-N2-C3-C4 -98°; C7-C8-C9-C10 -79°; C8-C9-C10-C11 -65°; N1-N2-C16-F17 -60° | 1.23
5: H20-N1-N2-C3 83°; N1-N2-C3-C4 74°; C7-C8-C9-C10 100°; C8-C9-C10-C11 -61°; N1-N2-C16-F17 62° | 1.45